Calculated conformers (gas phase, atoms numbered as in the SMILES, hydrogens last, machine-learned potential, ±0.004 eV)

**CC(C)C/C(O)=C\[Si](C)(C)C**

conformer	shape	energy above the lowest (eV)
1	C1-C2-C4-C5 -177°; C2-C4-C5-O6 56°; C4-C5-O6-H21 179°; C5-C7-Si8-C9 -180°	0.000
2	C1-C2-C4-C5 -173°; C2-C4-C5-O6 -83°; C4-C5-O6-H21 180°; C5-C7-Si8-C9 -174°	0.039
3	C1-C2-C4-C5 -178°; C2-C4-C5-O6 -101°; C4-C5-O6-H21 178°; C5-C7-Si8-C9 -98°	0.044
4	C1-C2-C4-C5 79°; C2-C4-C5-O6 -61°; C4-C5-O6-H21 -180°; C5-C7-Si8-C9 62°	0.083
5	C1-C2-C4-C5 -57°; C2-C4-C5-O6 -57°; C4-C5-O6-H21 2°; C5-C7-Si8-C9 61°	0.091

**CC(=O)ON1CC[C@H](Cc2ccccc2)C1**

conformer	shape	energy above the lowest (eV)
1	C1-C2-O4-N5 -177°; C2-O4-N5-C6 164°; C7-C8-C9-C10 -180°; C8-C9-C10-C11 -82°	0.000
2	C1-C2-O4-N5 -176°; C2-O4-N5-C6 165°; C7-C8-C9-C10 60°; C8-C9-C10-C11 -111°	0.034
3	C1-C2-O4-N5 0°; C2-O4-N5-C6 -127°; C7-C8-C9-C10 62°; C8-C9-C10-C11 -106°	0.081
4	C1-C2-O4-N5 0°; C2-O4-N5-C6 130°; C7-C8-C9-C10 -177°; C8-C9-C10-C11 105°	0.087
5	C1-C2-O4-N5 1°; C2-O4-N5-C6 127°; C7-C8-C9-C10 177°; C8-C9-C10-C11 -70°	0.091

**O=S(=O)(Nc1cocc1O)c1nncs1**

conformer	shape	energy above the lowest (eV)
1	O1-S2-N4-C5 -175°; S2-N4-C5-C6 -74°; C8-C9-O10-H19 135°; O1-S2-C11-N12 91°; hydrogen bond O10-H···N12 1.96 Å	0.000
2	O1-S2-N4-C5 -51°; S2-N4-C5-C6 -110°; C8-C9-O10-H19 149°; O1-S2-C11-N12 157°; hydrogen bond O10-H···O1 1.99 Å	0.054
3	O1-S2-N4-C5 -53°; S2-N4-C5-C6 47°; C8-C9-O10-H19 -12°; O1-S2-C11-N12 162°	0.194

**NCc1cnnc(S)c1**

conformer	shape	energy above the lowest (eV)
1	H10-N1-C2-C3 -168°; N1-C2-C3-C4 -160°; N6-C7-S8-H15 -1°	0.000
2	H10-N1-C2-C3 -69°; N1-C2-C3-C4 -42°; N6-C7-S8-H15 1°	0.024
3	H10-N1-C2-C3 -58°; N1-C2-C3-C4 -86°; N6-C7-S8-H15 -1°	0.038
4	H10-N1-C2-C3 73°; N1-C2-C3-C4 -158°; N6-C7-S8-H15 -179°	0.060

16
NCc1cnnc(S)c1 conformer 1, 0.000 eV
N -2.21 1.12 0.06
C -1.70 -0.06 -0.62
C -0.24 -0.27 -0.33
C 0.54 -1.07 -1.18
N 1.83 -1.33 -0.98
N 2.45 -0.80 0.08
C 1.76 -0.03 0.91
S 2.62 0.64 2.29
C 0.40 0.27 0.75
H -3.22 1.14 0.02
H -1.89 1.96 -0.40
H -2.25 -0.93 -0.24
H -1.84 -0.06 -1.70
H 0.12 -1.53 -2.06
H 3.78 0.05 1.96
H -0.13 0.90 1.45

16
NCc1cnnc(S)c1 conformer 2, 0.024 eV
N -1.23 0.86 -2.19
C -1.47 0.06 -0.99
C -0.20 -0.14 -0.22
C 1.01 -0.43 -0.87
N 2.16 -0.63 -0.24
N 2.20 -0.57 1.09
C 1.09 -0.30 1.76
S 1.20 -0.22 3.52
C -0.15 -0.07 1.15
H -1.02 1.81 -1.93
H -2.06 0.89 -2.77
H -2.23 0.46 -0.32
H -1.83 -0.92 -1.32
H 1.05 -0.49 -1.95
H 2.51 -0.48 3.53
H -1.03 0.16 1.74

16
NCc1cnnc(S)c1 conformer 3, 0.038 eV
N 0.23 2.27 1.39
C 1.11 1.38 0.63
C 0.45 0.10 0.18
C 0.41 -1.02 1.02
N -0.20 -2.16 0.71
N -0.82 -2.27 -0.46
C -0.81 -1.24 -1.31
S -1.64 -1.46 -2.84
C -0.18 -0.02 -1.03
H -0.59 2.50 0.85
H -0.10 1.80 2.23
H 1.97 1.15 1.24
H 1.47 1.93 -0.24
H 0.90 -1.01 1.98
H -1.99 -2.72 -2.57
H -0.20 0.78 -1.76

16
NCc1cnnc(S)c1 conformer 4, 0.060 eV
N 0.19 -0.79 2.20
C -0.23 -1.42 0.95
C -0.24 -0.44 -0.19
C -1.01 -0.68 -1.33
N -1.05 0.13 -2.38
N -0.33 1.25 -2.38
C 0.41 1.54 -1.32
S 1.28 3.06 -1.48
C 0.50 0.72 -0.18
H -0.55 -0.19 2.55
H 0.36 -1.49 2.90
H -1.21 -1.90 1.00
H 0.50 -2.20 0.72
H -1.63 -1.56 -1.41
H 1.90 2.99 -0.30
H 1.11 0.98 0.67